Computed tautomers (gas phase, 298.15 K, machine-learned potential, ±0.3 kcal/mol):

tautomer A: tautomer B; ΔH (A to B) (kcal/mol); ΔG (A to B) (kcal/mol)
- C=C(O)CC=[O+][O-]: CC(=O)CC=[O+][O-]; -11.6; -11.5
- CC(=O)C=C[OH+][O-]: CC(=O)CC=[O+][O-]; -27.6; -26.8
- C=C(O)C=C[OH+][O-]: CC(=O)CC=[O+][O-]; -32.7; -32.8
- CC(O)=CC=[O+][O-]: CC(=O)CC=[O+][O-]; -2.7; -3.0